**Computed enthalpies of isomers (gas phase, 298.15 K)**

**C8H10FNOSi (±2 kJ/mol)**

isomer: enthalpy above the lowest of these (kJ/mol)
O/N=C(\[SiH3])Cc1ccc(F)cc1: 247
O=N[C@@H](C[SiH3])c1ccc(F)cc1: 310
NC(=O)C[SiH2]c1ccc(F)cc1: 0

**C6H9F2N (±0.8 kJ/mol)**

C=C[C@@H](F)N/C=C/CF: 0
C=C[C@@H](F)N/C=C\CF: 2

**C15H16N6O2 (±1.4 kJ/mol)**

O=C(O[C@@]12CCC[C@@H]1NCC2)n1cnc(C#Cn2ccnn2)c1: 0
O=C(O[C@@]12CCC[C@H]1NCC2)n1cnc(C#Cn2ccnn2)c1: 41

**C11H16F3N5O4S (±1.4 kJ/mol)**

CO[C@@]1(S(=O)(=O)Nc2c[nH]cn2)CCNC[C@H]1/C=N/OC(F)(F)F: 6
CO[C@@]1(S(=O)(=O)Nc2c[nH]cn2)CCNC[C@H]1/C=N\OC(F)(F)F: 0
CO[C@@]1(S(=O)(=O)Nc2c[nH]cn2)CCNC[C@@H]1/C=N/OC(F)(F)F: 7
CO[C@@]1(S(=O)(=O)Nc2c[nH]cn2)CCNC[C@@H]1/C=N\OC(F)(F)F: 7

**C9H14O2 (±2 kJ/mol)**

CC(=O)[C@@H]1CCC(=O)[C@H](C)C1: 0
C=C[C@@H]1C[C@@H](OC)CCC1=O: 120
O=C1[C@@H](CO)CC[C@@H]1C1CC1: 115
CO[C@@H]1CC[C@H](C2CC2)C1=O: 169
CC(=O)C[C@@H]1CC[C@@H](C)C1=O: 0

**C20H35NS2 (±1.4 kJ/mol)**

C(C[C@@H]1CCSC[C@@H]2CC[C@H]2S1)C[C@H]1CCN[C@H]2CCCC[C@H]12: 0
C(C[C@@H]1CCSC[C@@H]2CC[C@@H]2S1)C[C@@H]1CCN[C@@H]2CCCC[C@@H]12: 15
C(C[C@@H]1CCSC[C@@H]2CC[C@H]2S1)C[C@H]1CCN[C@@H]2CCCC[C@H]12: 17
C(C[C@@H]1CCSC[C@H]2CC[C@@H]2S1)C[C@@H]1CCN[C@@H]2CCCC[C@H]12: 22

**C6H13BN2O2 (±0.9 kJ/mol)**

OB(O)N1CC[C@@H]2CCN[C@@H]21: 0
OB(O)N1CC[C@@H]2CCN[C@H]21: 53

**C10H14N2 (±0.9 kJ/mol)**

CCN(C)/C=C\c1ccncc1: 22
CCN(C)/C=C/c1ccncc1: 0